Calculated positions (Å), a relaxed molecule. Atoms in no particular order

atom x y z
C1 1.778 -2.721 -0.603
H2 -1.765 3.556 -2.366
C3 -1.373 2.710 -1.803
H4 -0.062 -0.201 2.639
H5 -0.536 2.286 -2.354
H6 -1.768 3.605 0.121
C7 -0.329 -3.275 0.044
C8 0.570 -0.017 1.769
H9 -1.343 -1.960 1.405
C10 -0.435 -2.146 0.847
H11 2.652 -2.975 -1.189
H12 1.567 0.224 2.141
H13 -0.166 3.932 -0.496
C14 -0.929 3.157 -0.411
H15 2.634 -0.919 0.191
C16 -0.396 2.052 0.383
C17 0.043 1.122 1.016
H18 -1.152 -3.974 -0.023
H19 -2.150 1.952 -1.732
N20 0.754 -3.574 -0.678
C21 1.769 -1.569 0.174
C22 0.638 -1.265 0.923

SMILES: CCC#CCc1ccncc1